Molecules relaxed and distorted, computed positions (Å). Atoms in the order of the SMILES, hydrogens last

## C=C[C@H](N/C=C/OC(C)=O)NC(C)=O

4.685 eV higher:
28
positions
C 0.085 -0.743 3.464
C 0.123 0.482 2.824
C -0.763 1.104 1.794
N -1.659 -0.147 1.313
C -1.251 -0.749 0.321
C -0.081 -1.225 0.037
O 0.258 -2.203 -0.942
C 0.953 -1.840 -1.959
C 1.412 -2.782 -2.936
O 1.492 -0.651 -1.884
N -0.094 1.647 0.742
C -0.833 2.396 -0.341
C 0.102 2.783 -1.411
O -1.983 2.573 -0.050
H -0.667 -1.230 3.190
H 0.907 -0.859 4.120
H 0.975 1.154 3.027
H -1.406 1.784 2.304
H -2.654 0.347 1.030
H -2.019 -1.274 -0.379
H 0.880 -1.010 0.553
H 0.531 -3.332 -3.257
H 1.919 -2.350 -3.681
H 2.071 -3.548 -2.472
H 0.899 1.385 0.364
H 0.693 1.888 -1.962
H 0.780 3.578 -1.068
H -0.523 3.058 -2.220

Relaxed:
28
positions
C 0.130 -0.657 3.379
C 0.188 0.532 2.787
C -0.786 1.014 1.748
N -1.700 -0.024 1.286
C -1.283 -0.909 0.294
C -0.033 -1.306 0.060
O 0.203 -2.205 -0.985
C 1.099 -1.763 -1.895
C 1.375 -2.808 -2.932
O 1.611 -0.674 -1.842
N -0.053 1.675 0.680
C -0.756 2.335 -0.291
C 0.057 2.755 -1.487
O -1.945 2.573 -0.166
H -0.637 -1.371 3.113
H 0.845 -0.931 4.141
H 0.954 1.248 3.059
H -1.423 1.776 2.195
H -2.579 0.397 1.029
H -2.074 -1.301 -0.332
H 0.842 -1.006 0.609
H 0.462 -3.327 -3.206
H 1.832 -2.341 -3.797
H 2.066 -3.540 -2.514
H 0.827 1.274 0.397
H 0.638 1.915 -1.868
H 0.750 3.546 -1.201
H -0.612 3.126 -2.255

## C=CC/C(=N\O)C1CCC1

1.389 eV higher:
23
positions
C -0.633 -3.283 0.519
C -0.744 -2.438 -0.511
C -1.232 -1.112 -0.440
C -0.227 0.005 -0.764
N 0.096 0.297 -1.999
O -0.679 -0.390 -2.945
C 0.530 0.560 0.350
C 1.574 1.702 0.101
C 1.083 2.398 1.401
C -0.227 1.672 1.251
H -0.898 -2.980 1.588
H -0.129 -4.127 0.516
H -0.360 -2.710 -1.470
H -1.701 -0.819 0.599
H -2.125 -0.916 -1.121
H -0.377 -0.091 -3.738
H 0.981 -0.227 0.994
H 1.380 2.271 -0.870
H 2.597 1.393 -0.054
H 1.715 2.119 2.152
H 1.074 3.452 1.404
H -1.003 2.102 0.704
H -0.641 1.143 2.104

Relaxed:
23
positions
C -0.599 -3.239 0.584
C -0.715 -2.439 -0.474
C -1.283 -1.051 -0.418
C -0.225 -0.039 -0.768
N 0.087 0.294 -1.962
O -0.698 -0.399 -2.909
C 0.536 0.592 0.346
C 1.580 1.688 0.065
C 1.113 2.393 1.358
C -0.209 1.600 1.261
H -0.935 -2.925 1.564
H -0.175 -4.228 0.497
H -0.372 -2.770 -1.447
H -1.651 -0.846 0.588
H -2.111 -0.958 -1.120
H -0.376 -0.034 -3.735
H 0.968 -0.201 0.964
H 1.301 2.254 -0.822
H 2.621 1.385 -0.014
H 1.700 2.072 2.217
H 1.052 3.478 1.353
H -0.958 2.150 0.692
H -0.654 1.226 2.181

## C=C[C@H](OC/C=C/[S@](C)=O)C(N)=O

0.513 eV higher:
26
positions
C -2.003 -0.320 1.797
C -1.337 0.808 1.811
C 0.120 0.926 1.350
O 0.635 -0.328 1.044
C 1.694 -0.325 0.040
C 1.103 -0.195 -1.406
C -0.219 -0.171 -1.678
S -0.689 0.047 -3.347
C -1.548 -1.522 -3.476
O 0.566 -0.077 -4.129
C 0.927 1.589 2.505
N 1.796 0.740 3.151
O 0.773 2.725 2.742
H -1.537 -1.208 1.464
H -3.037 -0.341 2.129
H -1.763 1.750 2.121
H 0.205 1.599 0.490
H 2.190 -1.237 0.141
H 2.337 0.491 0.245
H 1.829 -0.090 -2.170
H -0.974 -0.204 -0.904
H -1.961 -1.607 -4.541
H -0.808 -2.309 -3.318
H -2.348 -1.554 -2.780
H 2.248 1.128 3.904
H 1.775 -0.220 2.949

Relaxed:
26
positions
C -2.012 -0.308 1.800
C -1.305 0.819 1.794
C 0.126 0.912 1.356
O 0.624 -0.368 1.022
C 1.637 -0.326 0.034
C 1.103 -0.195 -1.358
C -0.190 -0.177 -1.665
S -0.662 0.043 -3.361
C -1.527 -1.527 -3.513
O 0.569 -0.061 -4.177
C 0.931 1.579 2.477
N 1.790 0.759 3.124
O 0.775 2.755 2.734
H -1.576 -1.244 1.484
H -3.039 -0.309 2.134
H -1.732 1.756 2.125
H 0.192 1.588 0.498
H 2.195 -1.259 0.122
H 2.340 0.490 0.239
H 1.824 -0.117 -2.167
H -0.990 -0.229 -0.936
H -1.914 -1.578 -4.527
H -0.813 -2.327 -3.332
H -2.344 -1.558 -2.795
H 2.246 1.107 3.948
H 1.757 -0.226 2.940

## CC(=O)OOC(=O)CC1CCC1

Relaxed:
24
positions
C -0.943 1.003 4.094
C -0.473 0.968 2.672
O -1.134 1.022 1.681
O 0.896 0.836 2.682
O 1.393 0.753 1.344
C 1.179 -0.511 0.831
O 0.701 -1.410 1.452
C 1.579 -0.499 -0.615
C 0.415 0.014 -1.452
C 0.489 -0.145 -2.985
C -1.027 -0.439 -2.974
C -0.897 -0.800 -1.477
H -0.970 -0.018 4.470
H -1.942 1.424 4.118
H -0.265 1.581 4.715
H 1.818 -1.525 -0.890
H 2.458 0.129 -0.756
H 0.198 1.050 -1.188
H 0.852 0.697 -3.570
H 1.057 -1.038 -3.251
H -1.607 0.472 -3.111
H -1.399 -1.204 -3.650
H -0.692 -1.863 -1.343
H -1.686 -0.499 -0.793

4.036 eV higher:
24
positions
C -1.059 1.089 4.114
C -0.473 0.987 2.643
O -1.141 1.012 1.630
O 0.977 0.741 2.833
O 1.374 0.837 1.323
C 1.089 -0.575 0.888
O 0.671 -1.313 1.563
C 1.578 -0.404 -0.587
C 0.473 0.097 -1.553
C 0.438 -0.112 -3.026
C -0.912 -0.394 -3.018
C -0.780 -0.737 -1.527
H -0.970 -0.016 4.440
H -1.920 1.534 4.014
H -0.169 1.653 4.785
H 1.846 -1.541 -1.034
H 2.533 0.067 -0.734
H 0.192 1.085 -1.228
H 0.800 0.580 -3.643
H 0.995 -1.110 -3.263
H -1.602 0.483 -3.052
H -1.361 -1.229 -3.688
H -0.635 -1.877 -1.309
H -1.632 -0.484 -0.830